## Geometry of CS(=O)(=O)[C@H]1C[C@H](C(=O)O)CO1, C6H10O5S, calculated (isolated molecules, Å, at the energy minimum)

Rotational constants (GHz): 2.085, 0.473, 0.454

22
C6H10O5S
C 2.607 -0.493 1.858
S 0.885 -0.870 1.818
O 0.700 -2.260 2.122
O 0.190 0.131 2.581
C 0.451 -0.633 0.085
C -1.065 -0.823 -0.085
C -1.495 0.482 -0.753
C -1.447 0.372 -2.257
O -1.038 -0.570 -2.882
O -1.913 1.492 -2.845
C -0.424 1.457 -0.265
O 0.777 0.683 -0.300
H 2.906 -0.589 2.899
H 3.141 -1.211 1.241
H 2.749 0.523 1.505
H 1.051 -1.332 -0.495
H -1.553 -0.930 0.881
H -1.284 -1.691 -0.698
H -2.490 0.809 -0.458
H -1.833 1.356 -3.797
H -0.278 2.318 -0.910
H -0.639 1.776 0.755